Reaction energies, computed (isolated molecules, 298.15 K, from a machine-learned potential, ±0.05 eV)

reaction	type	ΔH (eV)	ΔG (eV)
O=C(CCc1ccccc1)c1cccc(Br)c1 + O[N+](=O)[O-] -> O=C(CCc1ccc([N+](=O)[O-])cc1)c1cccc(Br)c1 + O	nitration of the aromatic ring with nitric acid	-1.318	-1.273